Relaxed molecules, calculated positions (Å). Atoms in the order of the SMILES, hydrogens last

COC(=O)/C=C\COO

Double bonds: C3=O4, C5=C6

Angles: C1–O2–C3 114°, O2–C3–O4 123°, O2–C3–C5 111°, O4–C3–C5 125°, C3–C5–C6 122°, C5–C6–C7 126°, C6–C7–O8 111°, C7–O8–O9 106°

C1: at (-1.482, -2.145, 2.205)
O2: at (-1.642, -0.885, 1.546)
C3: at (-0.692, -0.608, 0.639)
O4: at (0.229, -1.354, 0.392)
C5: at (-0.926, 0.699, 0.004)
C6: at (-0.089, 1.208, -0.906)
C7: at (1.167, 0.568, -1.413)
O8: at (1.770, 1.358, -2.425)
O9: at (2.175, 2.595, -1.780)
H10: at (-1.519, -2.955, 1.483)
H11: at (-0.530, -2.178, 2.727)
H12: at (-2.308, -2.214, 2.904)
H13: at (-1.811, 1.239, 0.306)
H14: at (-0.312, 2.176, -1.336)
H15: at (0.960, -0.382, -1.905)
H16: at (1.874, 0.376, -0.605)
H17: at (3.132, 2.503, -1.831)

COc1ccc(/C=C\[C@H](C=O)C(N)=O)cc1

Double bonds: C7=C8, C10=O11, C12=O14
Aromatic bonds: C3:C4, C3:C16, C4:C5, C5:C6, C6:C15, C15:C16

Angles: C1–O2–C3 117°, O2–C3–C4 116°, O2–C3–C16 124°, C4–C3–C16 120°, C3–C4–C5 120°, C4–C5–C6 121°, C5–C6–C7 123°, C5–C6–C15 118°, C7–C6–C15 119°, C6–C7–C8 128°, C7–C8–C9 126°, C8–C9–C10 105°, C8–C9–C12 110°, C10–C9–C12 118°, C9–C10–O11 126°, C9–C12–N13 116°, C9–C12–O14 120°, N13–C12–O14 124°, C6–C15–C16 122°, C3–C16–C15 119°

C1: at (-0.256, -4.304, -2.863)
O2: at (0.650, -3.518, -2.113)
C3: at (0.223, -2.288, -1.727)
C4: at (1.151, -1.515, -1.027)
C5: at (0.816, -0.246, -0.587)
C6: at (-0.461, 0.282, -0.830)
C7: at (-0.865, 1.623, -0.386)
C8: at (-0.598, 2.222, 0.781)
C9: at (0.136, 1.610, 1.952)
C10: at (-0.821, 1.702, 3.121)
O11: at (-0.835, 2.573, 3.962)
C12: at (1.512, 2.256, 2.109)
N13: at (1.563, 3.386, 2.847)
O14: at (2.472, 1.785, 1.528)
C15: at (-1.364, -0.491, -1.557)
C16: at (-1.041, -1.772, -2.000)
H17: at (-0.536, -3.805, -3.793)
H18: at (-1.155, -4.530, -2.288)
H19: at (0.267, -5.226, -3.092)
H20: at (2.136, -1.922, -0.850)
H21: at (1.559, 0.349, -0.072)
H22: at (-1.471, 2.185, -1.090)
H23: at (-0.958, 3.232, 0.942)
H24: at (0.308, 0.554, 1.750)
H25: at (-1.586, 0.911, 3.132)
H26: at (2.470, 3.789, 3.001)
H27: at (0.803, 3.594, 3.475)
H28: at (-2.346, -0.094, -1.777)
H29: at (-1.773, -2.343, -2.549)